Binding of pairs of molecules (computed, gas phase, best geometry found, against the relaxed molecules far apart, machine-learned potential, ±0.1 kcal/mol)

pair,energy gained on contact (kcal/mol),closest contact
CC#CC1C=C1 with CC#N,3.8,H···N 2.58 Å
C[C@@H](N)CC=O with OC=O,11.5,N···H 1.71 Å
C[S@@](=O)/C=C/N with CN,6.9,H···N 2.02 Å
Oc1ccn[nH]1 with CF,5.4,H···F 1.83 Å
CC/C=N/C[SiH3] with CBr,4.9,N···H 2.41 Å
O=C(O)CCF with c1cnc[nH]1,6.4,O···H 2.42 Å